Calculated positions (Å), a relaxed molecule. Atoms in the order of the SMILES, hydrogens last

# C#CCc1ccc(C(N)=O)o1

atom,x (Å),y (Å),z (Å)
C1,1.372,-1.596,3.621
C2,1.440,-1.332,2.449
C3,1.516,-1.010,1.027
C4,0.303,-0.287,0.551
C5,-0.839,0.133,1.152
C6,-1.613,0.775,0.138
C7,-0.884,0.698,-1.002
C8,-1.167,1.180,-2.365
N9,-0.187,0.941,-3.274
O10,-2.207,1.754,-2.627
O11,0.298,0.047,-0.768
H12,1.315,-1.831,4.654
H13,1.642,-1.929,0.451
H14,2.401,-0.398,0.838
H15,-1.086,-0.005,2.190
H16,-2.580,1.238,0.224
H17,-0.355,1.205,-4.226
H18,0.629,0.414,-3.030

Bonds of each atom but hydrogen, with their lengths:
C1: C2 1.203, H12 1.061
C2: C1 1.203, C3 1.460
C3: C2 1.460, C4 1.490, H13 1.092, H14 1.092
C4: C3 1.490, C5 1.357, O11 1.361
C5: C4 1.357, C6 1.428, H15 1.076
C6: C5 1.428, C7 1.355, H16 1.076
C7: C6 1.355, C8 1.473, O11 1.370
C8: C7 1.473, N9 1.358, O10 1.216
N9: C8 1.358, H17 1.002, H18 1.002
O10: C8 1.216
O11: C4 1.361, C7 1.370

Angles: C1–C2–C3 180°, C2–C3–C4 112°, C3–C4–C5 134°, C3–C4–O11 116°, C5–C4–O11 111°, C4–C5–C6 106°, C5–C6–C7 106°, C6–C7–C8 131°, C6–C7–O11 110°, C8–C7–O11 119°, C7–C8–N9 115°, C7–C8–O10 121°, N9–C8–O10 124°, C4–O11–C7 107°